Electron affinities of radicals (computed, gas phase, 298.15 K, ±0.02 eV)

radical,anion,electron affinity (eV)
CS(=O)CCC[NH],CS(=O)CCC[NH-],1.302
CS(=O)[CH]CC(C)(C)C,CS(=O)[CH-]CC(C)(C)C,1.578
CS(=O)[CH]CCN,CS(=O)[CH-]CCN,1.710
[CH2]S(=O)CCC(C)(C)C,[CH2-]S(=O)CCC(C)(C)C,1.757
[CH2]S(=O)CCCN,[CH2-]S(=O)CCCN,1.850
[CH2]S(=O)CCC=O,[CH2-]S(=O)CCC=O,1.978
CS(=O)[CH]CC=O,CS(=O)[CH-]CC=O,1.984
CS(=O)CC[CH]C(=O)O,CS(=O)CC[CH-]C(=O)O,2.249
CS(=O)[CH]CCC(=O)O,CS(=O)[CH-]CCC(=O)O,2.332
CS(=O)C[CH]C=O,CS(=O)C[CH-]C=O,2.414
[CH2]S(=O)CCCC(=O)O,[CH2-]S(=O)CCCC(=O)O,2.506
CS(=O)CCCC([O])=O,CS(=O)CCCC(=O)[O-],3.831